Calculated positions (Å), displacements from the relaxed shape (Å), forces (eV/Å, ±0.009) and work on the way back, half of force times distance (eV), a distorted molecule. Atoms in the order of the SMILES, hydrogens last

**CC[C@H]1N[C@H]1C(N)=O**

{"atoms": ["C", "C", "C", "N", "C", "C", "N", "O", "H", "H", "H", "H", "H", "H", "H", "H", "H", "H"],
 "positions": [[-0.011, 0.811, 2.081], [-0.405, -0.526, 1.252], [0.701, -0.81, 0.29], [0.311, -1.507, -1.017], [0.922, -0.407, -1.05], [-0.063, 0.852, -1.586], [-1.255, 0.407, -1.991], [0.292, 1.916, -1.694], [0.956, 0.564, 2.717], [0.327, 1.607, 1.423], [-0.712, 1.17, 2.74], [-0.582, -1.228, 2.02], [-1.369, -0.14, 0.582], [1.656, -1.176, 0.913], [0.967, -2.213, -1.078], [1.894, -0.106, -1.328], [-1.842, 1.022, -2.219], [-1.55, -0.63, -1.856]],
 "displacements": [[-0.019, -0.061, 0.054], [0.004, -0.157, 0.006], [0.014, 0.013, -0.035], [-0.006, 0.096, -0.156], [0.046, -0.153, -0.017], [-0.021, 0.048, -0.018], [0.003, 0.051, -0.04], [-0.02, -0.051, -0.06], [0.065, -0.109, 0.083], [0.083, -0.083, 0.076], [0.076, -0.031, 0.048], [0.075, -0.043, 0.092], [-0.065, 0.024, -0.077], [0.049, -0.065, 0.091], [-0.052, 0.089, -0.009], [0.002, 0.038, 0.059], [0.088, 0.01, 0.085], [-0.085, -0.007, 0.016]],
 "forces": [[3.97, -2.418, -1.009], [-1.665, 5.497, -1.703], [1.092, -2.365, 3.538], [-3.282, -7.272, 1.6], [0.531, 12.539, -1.71], [-0.084, -9.361, 1.056], [3.609, -9.063, 2.389], [2.955, 8.373, -0.36], [-1.835, 0.369, -1.068], [-0.247, 0.037, -0.233], [-1.906, 0.558, 1.385], [-0.515, -1.357, 0.084], [2.079, -1.619, 1.969], [-1.94, 0.391, -1.929], [1.013, -2.566, -0.64], [1.224, -0.479, -0.703], [-5.993, 5.83, -2.389], [0.995, 2.904, -0.276]],
 "work": [[-0.009], [0.44], [0.07], [0.464], [0.932], [0.233], [0.273], [0.232], [0.124], [0.021], [0.048], [-0.014], [0.163], [0.148], [0.138], [0.029], [0.336], [0.055]]}

Sum of the work: 3.683 eV. Energy above the relaxed shape: 3.587 eV